# Computed electron affinities of radicals (gas phase, 298.15 K, machine-learned potential, ±0.5 kcal/mol)

| radical | anion | electron affinity (kcal/mol) |
| --- | --- | --- |
| CN(C)CC(O)[CH]C(=O)O | CN(C)CC(O)[CH-]C(=O)O | 48.5 |
| CN(C)CC(O)CC([O])=O | CN(C)CC(O)CC(=O)[O-] | 88.5 |